Computed reaction enthalpies from bond strengths (isolated molecules, 298.15 K, bond dissociation enthalpies in kcal/mol, machine-learned potential, ±0.4 kcal/mol)

BrCSCBr + [H][H] (hydrogen) → SCBr + CBr (bromomethane)
Broken: S-C in BrCSCBr 74.6, H-H in [H][H] (hydrogen) 104.1
Formed: S-H in SCBr 87.4, C-H in CBr (bromomethane) 100.6
ΔH = 178.7 - 188.0 = -9.3 kcal/mol